Computed conformers (gas phase, atoms numbered as in the SMILES, hydrogens last, ±0.4 kJ/mol)

**C[S@](=O)C[C@](N)(C#N)C(C)(C)C**

{"conformer": "1", "shape": "C1-S2-C4-C5 86°; S2-C4-C5-N6 66°; C4-C5-N6-H18 -56°; C4-C5-C9-C10 -54°; hydrogen bond N6-H···O3 2.01 Å", "relative_energy_kj_per_mol": 0.00}
{"conformer": "2", "shape": "C1-S2-C4-C5 -172°; S2-C4-C5-N6 -27°; C4-C5-N6-H18 -42°; C4-C5-C9-C10 -175°; hydrogen bond N6-H···O3 2.24 Å", "relative_energy_kj_per_mol": 6.27}
{"conformer": "3", "shape": "C1-S2-C4-C5 49°; S2-C4-C5-N6 28°; C4-C5-N6-H18 152°; C4-C5-C9-C10 -68°; hydrogen bond N6-H···O3 2.07 Å", "relative_energy_kj_per_mol": 10.37}
{"conformer": "4", "shape": "C1-S2-C4-C5 -161°; S2-C4-C5-N6 65°; C4-C5-N6-H18 -56°; C4-C5-C9-C10 67°", "relative_energy_kj_per_mol": 11.84}
{"conformer": "5", "shape": "C1-S2-C4-C5 -101°; S2-C4-C5-N6 52°; C4-C5-N6-H18 -69°; C4-C5-C9-C10 177°", "relative_energy_kj_per_mol": 12.27}

**C[S@](=O)C[C@@](N)(C#N)C(C)(C)C**

{"conformer": "1", "shape": "C1-S2-C4-C5 173°; S2-C4-C5-N6 -72°; C4-C5-N6-H18 48°; C4-C5-C9-C10 54°; hydrogen bond N6-H···O3 2.06 Å", "relative_energy_kj_per_mol": 0.00}
{"conformer": "2", "shape": "C1-S2-C4-C5 -97°; S2-C4-C5-N6 -63°; C4-C5-N6-H18 54°; C4-C5-C9-C10 55°", "relative_energy_kj_per_mol": 9.09}
{"conformer": "3", "shape": "C1-S2-C4-C5 -167°; S2-C4-C5-N6 -42°; C4-C5-N6-H18 81°; C4-C5-C9-C10 71°", "relative_energy_kj_per_mol": 11.98}
{"conformer": "4", "shape": "C1-S2-C4-C5 93°; S2-C4-C5-N6 -46°; C4-C5-N6-H18 -176°; C4-C5-C9-C10 -176°; hydrogen bond N6-H···O3 2.05 Å", "relative_energy_kj_per_mol": 12.08}
{"conformer": "5", "shape": "C1-S2-C4-C5 172°; S2-C4-C5-N6 -66°; C4-C5-N6-H18 -64°; C4-C5-C9-C10 -175°; hydrogen bond N6-H···O3 2.14 Å", "relative_energy_kj_per_mol": 12.95}